Reaction enthalpies from bond strengths, computed (gas phase, 298.15 K, bond dissociation enthalpies in kcal/mol, from a machine-learned potential, ±0.4 kcal/mol):

CC(O)=CCl + Cl → OC(Cl)=CCl + C; broken C-C in CC(O)=CCl 106.6, Cl-H in Cl 103.0; formed C-Cl in OC(Cl)=CCl 94.5, C-H in C 104.7; ΔH 209.6 - 199.2 = 10.4 kcal/mol